# Computed tautomeric equilibria (gas phase, 298.15 K, machine-learned potential, ±0.6 kcal/mol)

tautomer A,tautomer B,ΔH (A to B) (kcal/mol),ΔG (A to B) (kcal/mol),B at equilibrium (%)
CC(=O)NCC(=O)OC(=O)CC(N)=O,C=C(O)NCC(=O)OC(=O)CC(N)=O,25.8,26.2,<1
CC(=O)NCC(=O)OC(=O)CC(N)=O,CC(O)=NCC(=O)OC(=O)CC(N)=O,14.1,15.0,<1
CC(=O)NCC(=O)OC(=O)CC(N)=O,CC(O)=NC=C(O)OC(=O)CC(N)=O,24.7,26.3,<1
CC(=O)NCC(=O)OC(=O)CC(N)=O,C=C(O)NCC(=O)OC(O)=CC(=N)O,48.1,49.5,<1